## Enthalpies of isomers of C13H21F3N4O, calculated (gas phase, 298.15 K, machine-learned potential, ±1.3 kJ/mol)

isomer: relative enthalpy (kJ/mol)
- CN1CN[C@@]23C[C@@H](C(F)(F)F)[C@H](C(N)=O)C[C@@H]2NCC[C@H]13: 0.0
- CN1CN[C@@]23C[C@@H](C(F)(F)F)[C@@H](C(N)=O)C[C@@H]2NCC[C@H]13: 6.6
- CN1CN[C@@]23C[C@@H](C(F)(F)F)[C@@H](C(N)=O)C[C@@H]2NCC[C@@H]13: 8.9
- CN1CN[C@@]23C[C@@H](C(F)(F)F)[C@@H](C(N)=O)C[C@H]2NCC[C@H]13: 83.3